Molecules relaxed and distorted: calculated positions (Å); atoms in the order of the SMILES, hydrogens last

CC(C)[C@@](O)(C#N)CC1CCC1

Relaxed:
C1: at (0.828, -2.603, 1.983)
C2: at (1.001, -1.815, 0.689)
C3: at (2.481, -1.544, 0.441)
C4: at (0.154, -0.524, 0.692)
O5: at (-1.219, -0.816, 0.903)
C6: at (0.633, 0.368, 1.780)
N7: at (1.015, 1.042, 2.639)
C8: at (0.224, 0.222, -0.639)
C9: at (-0.649, 1.456, -0.720)
C10: at (-2.176, 1.324, -0.918)
C11: at (-2.113, 2.544, -1.861)
C12: at (-0.605, 2.265, -2.036)
H13: at (-0.204, -2.911, 2.151)
H14: at (1.164, -2.021, 2.843)
H15: at (1.423, -3.513, 1.944)
H16: at (0.597, -2.405, -0.138)
H17: at (2.664, -1.090, -0.530)
H18: at (3.036, -2.480, 0.479)
H19: at (2.888, -0.886, 1.210)
H20: at (-1.310, -1.261, 1.750)
H21: at (-0.068, -0.489, -1.417)
H22: at (1.261, 0.508, -0.823)
H23: at (-0.442, 2.120, 0.123)
H24: at (-2.808, 1.377, -0.035)
H25: at (-2.411, 0.410, -1.465)
H26: at (-2.280, 3.472, -1.318)
H27: at (-2.737, 2.536, -2.750)
H28: at (0.078, 3.110, -2.093)
H29: at (-0.427, 1.603, -2.885)

2.290 eV higher:
C1: at (0.870, -2.669, 1.985)
C2: at (0.962, -1.832, 0.696)
C3: at (2.510, -1.586, 0.448)
C4: at (0.172, -0.538, 0.675)
O5: at (-1.206, -0.833, 0.946)
C6: at (0.616, 0.336, 1.756)
N7: at (0.971, 1.091, 2.565)
C8: at (0.196, 0.236, -0.613)
C9: at (-0.669, 1.408, -0.766)
C10: at (-2.273, 1.376, -0.943)
C11: at (-2.074, 2.637, -1.795)
C12: at (-0.593, 2.278, -2.136)
H13: at (-0.201, -2.930, 2.137)
H14: at (1.159, -2.081, 2.852)
H15: at (1.409, -3.516, 1.947)
H16: at (0.626, -2.318, -0.149)
H17: at (2.675, -1.068, -0.576)
H18: at (3.067, -2.439, 0.439)
H19: at (2.880, -0.861, 1.284)
H20: at (-1.351, -1.262, 1.698)
H21: at (-0.031, -0.481, -1.442)
H22: at (1.349, 0.420, -0.787)
H23: at (-0.390, 2.099, 0.098)
H24: at (-2.771, 1.323, 0.040)
H25: at (-2.439, 0.429, -1.504)
H26: at (-2.263, 3.590, -1.302)
H27: at (-2.747, 2.502, -2.776)
H28: at (0.042, 3.005, -2.085)
H29: at (-0.452, 1.595, -2.875)

N#Cc1ccc(/C=C/C=C/c2cccs2)cc1

6.808 eV higher:
N1: at (-3.789, 6.625, 0.051)
C2: at (-3.190, 5.620, -0.145)
C3: at (-2.635, 4.558, -0.291)
C4: at (-2.279, 3.654, 0.884)
C5: at (-1.422, 2.437, 0.573)
C6: at (-1.200, 1.983, -0.532)
C7: at (-0.393, 0.825, -0.839)
C8: at (0.075, -0.103, 0.097)
C9: at (0.820, -1.281, -0.084)
C10: at (1.204, -2.155, 0.844)
C11: at (1.867, -3.436, 0.621)
C12: at (2.188, -4.187, 1.562)
C13: at (3.065, -5.452, 1.001)
C14: at (3.164, -5.321, -0.322)
S15: at (2.329, -4.029, -0.984)
C16: at (-1.413, 2.914, -1.735)
C17: at (-2.161, 4.008, -1.609)
H18: at (-2.502, 3.899, 1.833)
H19: at (-1.208, 1.905, 1.612)
H20: at (-0.151, 0.598, -1.786)
H21: at (-0.219, 0.053, 1.131)
H22: at (1.038, -1.510, -1.072)
H23: at (0.785, -1.964, 1.776)
H24: at (2.039, -4.350, 2.426)
H25: at (3.363, -6.257, 1.510)
H26: at (3.568, -5.951, -1.092)
H27: at (-1.090, 2.581, -2.671)
H28: at (-2.252, 4.526, -2.478)

Relaxed:
N1: at (-3.801, 6.646, -0.012)
C2: at (-3.216, 5.654, -0.133)
C3: at (-2.493, 4.426, -0.286)
C4: at (-2.192, 3.646, 0.835)
C5: at (-1.496, 2.459, 0.686)
C6: at (-1.081, 2.021, -0.580)
C7: at (-0.344, 0.781, -0.795)
C8: at (0.034, -0.105, 0.148)
C9: at (0.763, -1.308, -0.155)
C10: at (1.147, -2.199, 0.783)
C11: at (1.881, -3.420, 0.542)
C12: at (2.284, -4.333, 1.487)
C13: at (2.991, -5.433, 0.937)
C14: at (3.114, -5.341, -0.421)
S15: at (2.376, -3.922, -1.034)
C16: at (-1.391, 2.817, -1.690)
C17: at (-2.088, 4.007, -1.553)
H18: at (-2.506, 3.976, 1.814)
H19: at (-1.271, 1.872, 1.563)
H20: at (-0.081, 0.567, -1.826)
H21: at (-0.207, 0.067, 1.191)
H22: at (1.006, -1.488, -1.198)
H23: at (0.900, -2.006, 1.822)
H24: at (2.077, -4.209, 2.539)
H25: at (3.387, -6.252, 1.516)
H26: at (3.600, -6.029, -1.093)
H27: at (-1.076, 2.494, -2.673)
H28: at (-2.320, 4.612, -2.417)